# Proton affinities (calculated, isolated molecules, 298.15 K, machine-learned potential, ±0.6 kcal/mol)

## C#CN(N)C1SCOC(C(=O)OC)C1F

| ion formed | atom | proton affinity (kcal/mol) |
| --- | --- | --- |
| C#CN([NH3+])C1SCOC(C(=O)OC)C1F | N | 213.5 |
| C#CN(N)C1SCOC(C(=[OH+])OC)C1F | O | 203.1 |
| C#CN(N)C1[SH+]COC(C(=O)OC)C1F | S | 201.9 |

## C#CN(Nc1nnsn1)C(C)=O

| ion formed | atom | proton affinity (kcal/mol) |
| --- | --- | --- |
| C#CN(Nc1nsn[nH+]1)C(C)=O | N | 204.8 |
| C#CN(Nc1nnsn1)C(C)=[OH+] | O | 204.1 |
| C#CN(Nc1nns[nH+]1)C(C)=O | N | 198.7 |
| C#CN(Nc1n[nH+]sn1)C(C)=O | N | 195.1 |
| C#CN([NH2+]c1nnsn1)C(C)=O | N | 194.3 |

## C#CN(c1ccc2c(c1)CCCC2)S(=O)(=O)c1n[nH]c(NO)n1

| ion formed | atom | proton affinity (kcal/mol) |
| --- | --- | --- |
| C#CN(c1ccc2c(c1)CCCC2)S(=O)(=O)c1n[nH]c(NO)[nH+]1 | N | 215.8 |
| C#CN(c1ccc2c(c1)CCCC2)S(=O)(=O)c1nc(NO)[nH][nH+]1 | N | 210.7 |
| C#CN(c1ccc2c(c1)CCCC2)S(=O)(=[OH+])c1n[nH]c(NO)n1 | O | 201.9 |
| C#CN(c1ccc2c(c1)CCCC2)S(=O)(=O)c1n[nH]c([NH2+]O)n1 | N | 182.4 |

## C#CN(c1ccns1)[Si](C)(C)C

| ion formed | atom | proton affinity (kcal/mol) |
| --- | --- | --- |
| C#CN(c1cc[nH+]s1)[Si](C)(C)C | N | 225.9 |
| C#C[NH+](c1ccns1)[Si](C)(C)C | N | 198.9 |

## C#CN1C(C)C(C)NC1(C)N(C)C

| ion formed | atom | proton affinity (kcal/mol) |
| --- | --- | --- |
| C#CN1C(C)C(C)NC1(C)[NH+](C)C | N | 238.1 |
| C#CN1C(C)C(C)[NH2+]C1(C)N(C)C | N | 227.8 |

## C#CN1CCC(C(C)(C)NC(=O)c2ccccc2)O1

| ion formed | atom | proton affinity (kcal/mol) |
| --- | --- | --- |
| C#C[NH+]1CCC(C(C)(C)NC(=O)c2ccccc2)O1 | N | 225.2 |
| C#CN1CCC(C(C)(C)NC(=[OH+])c2ccccc2)O1 | O | 224.1 |

## C#CN1CCC2(Cl)C(C1)NCN2C(F)(F)F

| ion formed | atom | proton affinity (kcal/mol) |
| --- | --- | --- |
| C#CN1CCC2(Cl)C(C1)[NH2+]CN2C(F)(F)F | N | 211.1 |
| C#C[NH+]1CCC2(Cl)C(C1)NCN2C(F)(F)F | N | 205.5 |
| C#CN1CCC2(Cl)C(C1)NC[NH+]2C(F)(F)F | N | 199.4 |

## C#CN1CCC2([N+](=O)[O-])CCNC2NC1

| ion formed | atom | proton affinity (kcal/mol) |
| --- | --- | --- |
| C#CN1CCC2([N+](=O)[O-])CC[NH2+]C2NC1 | N | 226.0 |
| C#CN1CCC2([N+](=O)[O-])CCNC2[NH2+]C1 | N | 225.4 |
| C#C[NH+]1CCC2([N+](=O)[O-])CCNC2NC1 | N | 213.6 |

## C#CN1CCCCCC1

| ion formed | atom | proton affinity (kcal/mol) |
| --- | --- | --- |
| C#C[NH+]1CCCCCC1 | N | 213.4 |